## Conformers (computed, isolated molecules, atoms numbered as in the SMILES, hydrogens last, from a machine-learned potential, ±0.004 eV)

### CC(=O)Oc1ccc(F)cc1/C=N\O

{"conformer": "1", "shape": "C1-C2-O4-C5 178°; C2-O4-C5-C6 86°; C10-C11-C12-N13 -18°; C12-N13-O14-H22 -178°", "relative_energy_ev": 0.000}
{"conformer": "2", "shape": "C1-C2-O4-C5 -173°; C2-O4-C5-C6 -63°; C10-C11-C12-N13 124°; C12-N13-O14-H22 -173°", "relative_energy_ev": 0.027}
{"conformer": "3", "shape": "C1-C2-O4-C5 175°; C2-O4-C5-C6 117°; C10-C11-C12-N13 118°; C12-N13-O14-H22 -178°", "relative_energy_ev": 0.040}

### CC(=O)Oc1cccc([C@@H](O)c2cc(F)ccc2C(=O)O)c1

{"conformer": "1", "shape": "C1-C2-O4-C5 177°; C2-O4-C5-C6 101°; C8-C9-C10-O11 173°; C9-C10-O11-H30 73°; C9-C10-C12-C13 123°; hydrogen bond O11-H···O20 1.90 Å; hydrogen bond O21-H···O3 1.88 Å", "relative_energy_ev": 0.000}
{"conformer": "2", "shape": "C1-C2-O4-C5 -179°; C2-O4-C5-C6 120°; C8-C9-C10-O11 -177°; C9-C10-O11-H30 69°; C9-C10-C12-C13 129°; hydrogen bond O21-H···O3 1.93 Å", "relative_energy_ev": 0.076}
{"conformer": "3", "shape": "C1-C2-O4-C5 -180°; C2-O4-C5-C6 -96°; C8-C9-C10-O11 38°; C9-C10-O11-H30 62°; C9-C10-C12-C13 124°; hydrogen bond O11-H···O20 1.91 Å", "relative_energy_ev": 0.096}
{"conformer": "4", "shape": "C1-C2-O4-C5 -180°; C2-O4-C5-C6 -66°; C8-C9-C10-O11 -20°; C9-C10-O11-H30 -162°; C9-C10-C12-C13 -20°; hydrogen bond O11-H···O20 1.96 Å", "relative_energy_ev": 0.139}
{"conformer": "5", "shape": "C1-C2-O4-C5 177°; C2-O4-C5-C6 119°; C8-C9-C10-O11 -67°; C9-C10-O11-H30 -49°; C9-C10-C12-C13 -106°", "relative_energy_ev": 0.189}

### CC(=O)Oc1ccccc1NC(=O)Nc1cn[nH]n1

{"conformer": "1", "shape": "C1-C2-O4-C5 175°; C2-O4-C5-C6 68°; C9-C10-N11-C12 -8°; C10-N11-C12-O13 0°; N11-C12-N14-C15 -2°; hydrogen bond N11-H···N19 1.96 Å", "relative_energy_ev": 0.000}
{"conformer": "2", "shape": "C1-C2-O4-C5 -1°; C2-O4-C5-C6 96°; C9-C10-N11-C12 -13°; C10-N11-C12-O13 10°; N11-C12-N14-C15 17°; hydrogen bond N11-H···N19 1.84 Å", "relative_energy_ev": 0.002}
{"conformer": "3", "shape": "C1-C2-O4-C5 172°; C2-O4-C5-C6 118°; C9-C10-N11-C12 121°; C10-N11-C12-O13 149°; N11-C12-N14-C15 176°", "relative_energy_ev": 0.004}
{"conformer": "4", "shape": "C1-C2-O4-C5 -173°; C2-O4-C5-C6 -107°; C9-C10-N11-C12 76°; C10-N11-C12-O13 167°; N11-C12-N14-C15 176°", "relative_energy_ev": 0.036}
{"conformer": "5", "shape": "C1-C2-O4-C5 178°; C2-O4-C5-C6 -60°; C9-C10-N11-C12 -1°; C10-N11-C12-O13 1°; N11-C12-N14-C15 -179°", "relative_energy_ev": 0.083}

### CC(=O)Oc1cnncc1S(=O)(=O)Nc1ccccc1

{"conformer": "1", "shape": "C1-C2-O4-C5 169°; C2-O4-C5-C6 121°; C9-C10-S11-O12 161°; C10-S11-N14-C15 59°; S11-N14-C15-C16 -109°; hydrogen bond N14-H···O3 2.07 Å", "relative_energy_ev": 0.000}
{"conformer": "2", "shape": "C1-C2-O4-C5 -168°; C2-O4-C5-C6 -79°; C9-C10-S11-O12 135°; C10-S11-N14-C15 55°; S11-N14-C15-C16 65°", "relative_energy_ev": 0.155}
{"conformer": "3", "shape": "C1-C2-O4-C5 170°; C2-O4-C5-C6 91°; C9-C10-S11-O12 -14°; C10-S11-N14-C15 63°; S11-N14-C15-C16 -106°", "relative_energy_ev": 0.187}
{"conformer": "4", "shape": "C1-C2-O4-C5 170°; C2-O4-C5-C6 123°; C9-C10-S11-O12 160°; C10-S11-N14-C15 172°; S11-N14-C15-C16 115°; hydrogen bond N14-H···O3 2.01 Å", "relative_energy_ev": 0.229}
{"conformer": "5", "shape": "C1-C2-O4-C5 171°; C2-O4-C5-C6 98°; C9-C10-S11-O12 -152°; C10-S11-N14-C15 -56°; S11-N14-C15-C16 -20°", "relative_energy_ev": 0.246}